**Electron affinities of radicals, calculated (isolated molecules, 298.15 K, from a machine-learned potential, ±3 kJ/mol)**

{"radical": "[NH]CC1CN(c2ccccc2)CCO1", "anion": "[NH-]CC1CN(c2ccccc2)CCO1", "electron_affinity_kj_per_mol": 107}
{"radical": "COP(=O)(OC)OCC(=O)O[CH]C(C)=O", "anion": "COP(=O)(OC)OCC(=O)O[CH-]C(C)=O", "electron_affinity_kj_per_mol": 231}
{"radical": "COP(=O)(OC)O[CH]C(=O)OCC(C)=O", "anion": "COP(=O)(OC)O[CH-]C(=O)OCC(C)=O", "electron_affinity_kj_per_mol": 238}
{"radical": "[CH2]C(=O)COC(=O)COP(=O)(OC)OC", "anion": "[CH2-]C(=O)COC(=O)COP(=O)(OC)OC", "electron_affinity_kj_per_mol": 244}